Computed geometry (gas phase, Å, at the energy minimum)

21
C6H9BrN2O2S
S -1.16 -1.15 -0.38
H -1.63 -0.54 1.83
H -2.87 -0.06 0.67
N -1.14 1.95 -0.46
H 0.59 1.03 -1.08
H 1.39 -2.78 0.49
C 2.49 0.11 -0.69
C -1.80 -0.06 0.88
H 3.15 0.90 -0.99
O -1.43 -2.50 0.04
H -1.21 2.95 -0.40
N 1.14 0.21 -0.82
C -1.22 1.35 0.88
C 1.54 -1.79 0.09
C 0.56 -0.93 -0.34
O -1.66 -0.66 -1.63
C 2.76 -1.12 -0.14
H -1.88 1.61 -1.06
H -1.85 1.94 1.56
Br 4.47 -1.79 0.22
H -0.22 1.32 1.31

Structure: NCCS(=O)(=O)c1cc(Br)c[nH]1

19
C4H7ClN4OS2
H 1.81 -1.72 -1.17
H -0.78 -2.72 -0.24
H 1.12 -0.72 0.68
N -1.27 4.01 1.61
O 0.99 0.12 1.19
Cl 1.13 1.61 -0.98
H 1.55 -2.89 -0.07
H -0.13 -2.95 -1.87
C -0.80 -0.96 -1.46
N 1.17 -2.03 -0.45
C -0.16 -2.27 -1.01
S -0.52 3.62 3.05
S -1.35 0.15 -0.16
C -0.23 2.10 1.29
N -1.02 3.09 0.75
H -0.14 -0.41 -2.13
H -1.71 -1.18 -2.01
N 0.14 2.24 2.54
C 0.19 0.92 0.45

Structure: NCCS[C@@](O)(Cl)c1nnsn1

18
C5H11NS
H -0.83 0.13 2.76
C 0.31 -0.58 -2.55
C -0.48 0.06 -1.44
H -0.56 -0.80 1.30
S 0.28 1.40 -0.58
N 1.16 -0.06 2.20
H -0.23 -0.84 -3.45
H -0.29 2.23 1.53
H 0.86 -1.51 -0.62
H 1.32 -0.22 -2.71
H 1.44 0.68 2.82
H -0.69 -2.15 -1.34
C -0.25 0.09 1.84
H 1.72 0.04 1.36
H -1.54 0.18 -1.61
H -1.66 1.38 0.81
C -0.58 1.32 1.00
C 0.03 -1.35 -1.30

Structure: NCCSC1CC1

24
C6H12N2O2S2
H -1.30 1.88 0.55
H 3.40 -1.29 -0.07
N 1.78 -1.14 -1.35
O -1.96 1.72 -1.78
H -0.59 -0.86 -0.53
H 1.34 -0.74 1.20
C -2.64 -0.42 0.05
C 1.98 0.03 0.79
C -1.02 0.35 2.03
H 1.27 -0.44 -1.88
C 2.71 -0.52 -0.42
H 2.28 -1.71 -2.02
H -1.22 1.14 2.76
C -1.25 -0.01 -0.39
H 3.32 0.28 -0.87
O -0.74 0.16 -2.66
H -2.98 -1.33 -0.43
C -0.72 0.96 0.66
N -1.32 0.68 -1.72
H -3.34 0.39 -0.14
H 2.70 0.33 1.56
H -0.20 -0.25 2.40
S -2.49 -0.72 1.84
S 0.98 1.51 0.43

Structure: NCCS[C@@H]1CSC[C@H]1[N+](=O)[O-]